Enthalpies of homolysis (calculated, gas phase, 298.15 K, ±2 kJ/mol)

**CC(=O)NN1CCC(C(C)(C)C)C1**

bond	radicals formed	enthalpy of homolysis (kJ/mol)
C-H	[CH2]C(C)(C)C1CCN(NC(C)=O)C1 + [H] (hydrogen atom)	425
C-H	[CH2]C(=O)NN1CCC(C(C)(C)C)C1 + [H] (hydrogen atom)	411
C-H	CC(=O)NN1C[CH]C(C(C)(C)C)C1 + [H] (hydrogen atom)	410
C-H	CC(=O)NN1CC[C](C(C)(C)C)C1 + [H] (hydrogen atom)	400
C-H	CC(=O)NN1[CH]CC(C(C)(C)C)C1 + [H] (hydrogen atom)	388
C-H	CC(=O)NN1[CH]C(C(C)(C)C)CC1 + [H] (hydrogen atom)	385
C-C	[CH3] (methyl radical) + CC(C)(C)C1CCN(N[C]=O)C1	367
C-C	C[C](C)C1CCN(NC(C)=O)C1 + [CH3] (methyl radical)	366
C-C	CC(=O)NN1C[CH]CC1 + C[C](C)C (tert-butyl radical)	351
N-H	CC(=O)[N]N1CCC(C(C)(C)C)C1 + [H] (hydrogen atom)	337
C-N	C[C]=O (acetyl radical) + CC(C)(C)C1CCN([NH])C1	317
N-N	CC([NH])=O + CC(C)(C)C1CC[N]C1	292

**CC(=O)NN1CCC(C(F)(F)F)C1**

bond	radicals formed	enthalpy of homolysis (kJ/mol)
C-F	CC(=O)NN1CCC([C](F)F)C1 + [F] (fluorine atom)	535
C-H	CC(=O)NN1C[CH]C(C(F)(F)F)C1 + [H] (hydrogen atom)	416
C-H	CC(=O)NN1CC[C](C(F)(F)F)C1 + [H] (hydrogen atom)	414
C-C	CC(=O)NN1C[CH]CC1 + F[C](F)F	413
C-H	[CH2]C(=O)NN1CCC(C(F)(F)F)C1 + [H] (hydrogen atom)	413
C-H	CC(=O)NN1[CH]CC(C(F)(F)F)C1 + [H] (hydrogen atom)	392
C-H	CC(=O)NN1[CH]C(C(F)(F)F)CC1 + [H] (hydrogen atom)	389
C-C	[CH3] (methyl radical) + O=[C]NN1CCC(C(F)(F)F)C1	367
N-H	CC(=O)[N]N1CCC(C(F)(F)F)C1 + [H] (hydrogen atom)	344
C-N	C[C]=O (acetyl radical) + [NH]N1CCC(C(F)(F)F)C1	320
N-N	CC([NH])=O + FC(F)(F)C1CC[N]C1	290

**CC(=O)NN1CCC(C)C1**

bond	radicals formed	enthalpy of homolysis (kJ/mol)
C-H	[CH2]C1CCN(NC(C)=O)C1 + [H] (hydrogen atom)	424
C-H	[CH2]C(=O)NN1CCC(C)C1 + [H] (hydrogen atom)	412
C-H	CC(=O)NN1C[CH]C(C)C1 + [H] (hydrogen atom)	409
C-H	C[C]1CCN(NC(C)=O)C1 + [H] (hydrogen atom)	400
C-H	CC(=O)NN1[CH]C(C)CC1 + [H] (hydrogen atom)	388
C-H	CC(=O)NN1[CH]CC(C)C1 + [H] (hydrogen atom)	385
C-C	[CH3] (methyl radical) + CC1CCN(N[C]=O)C1	366
C-C	CC(=O)NN1C[CH]CC1 + [CH3] (methyl radical)	365
N-H	CC(=O)[N]N1CCC(C)C1 + [H] (hydrogen atom)	334
C-N	C[C]=O (acetyl radical) + CC1CCN([NH])C1	313
N-N	CC([NH])=O + CC1CC[N]C1	288

**CC(=O)NN1CCC(C=O)C1**

bond	radicals formed	enthalpy of homolysis (kJ/mol)
C-H	[CH2]C(=O)NN1CCC(C=O)C1 + [H] (hydrogen atom)	411
C-H	CC(=O)NN1C[CH]C(C=O)C1 + [H] (hydrogen atom)	410
C-H	CC(=O)NN1[CH]CC(C=O)C1 + [H] (hydrogen atom)	387
C-H	CC(=O)NN1[CH]C(C=O)CC1 + [H] (hydrogen atom)	384
C-H	CC(=O)NN1CCC([C]=O)C1 + [H] (hydrogen atom)	374
C-C	[CH3] (methyl radical) + O=[C]NN1CCC(C=O)C1	366
C-H	CC(=O)NN1CC[C](C=O)C1 + [H] (hydrogen atom)	364
N-H	CC(=O)[N]N1CCC(C=O)C1 + [H] (hydrogen atom)	338
C-C	CC(=O)NN1C[CH]CC1 + [CH]=O (formyl radical)	338
C-N	C[C]=O (acetyl radical) + [NH]N1CCC(C=O)C1	319
N-N	CC([NH])=O + O=CC1CC[N]C1	288

**CC(=O)NN1CCC(Cc2ccccc2)C1**

bond	radicals formed	enthalpy of homolysis (kJ/mol)
C-H	CC(=O)NN1CCC(Cc2cc[c]cc2)C1 + [H] (hydrogen atom)	472
C-H	CC(=O)NN1CCC(Cc2[c]cccc2)C1 + [H] (hydrogen atom)	470
C-H	CC(=O)NN1CCC(Cc2c[c]ccc2)C1 + [H] (hydrogen atom)	470
C-C	[CH2]C1CCN(NC(C)=O)C1 + [c]1ccccc1 (phenyl radical)	431
C-H	[CH2]C(=O)NN1CCC(Cc2ccccc2)C1 + [H] (hydrogen atom)	411
C-H	CC(=O)NN1C[CH]C(Cc2ccccc2)C1 + [H] (hydrogen atom)	408
C-H	CC(=O)NN1CC[C](Cc2ccccc2)C1 + [H] (hydrogen atom)	402
C-H	CC(=O)NN1[CH]C(Cc2ccccc2)CC1 + [H] (hydrogen atom)	385
C-H	CC(=O)NN1[CH]CC(Cc2ccccc2)C1 + [H] (hydrogen atom)	384
C-H	CC(=O)NN1CCC([CH]c2ccccc2)C1 + [H] (hydrogen atom)	369
C-C	[CH3] (methyl radical) + O=[C]NN1CCC(Cc2ccccc2)C1	365
N-H	CC(=O)[N]N1CCC(Cc2ccccc2)C1 + [H] (hydrogen atom)	335
C-C	CC(=O)NN1C[CH]CC1 + [CH2]c1ccccc1 (benzyl radical)	316
C-N	C[C]=O (acetyl radical) + [NH]N1CCC(Cc2ccccc2)C1	314
N-N	CC([NH])=O + c1ccc(CC2CC[N]C2)cc1	289

**CC(=O)NN1CCC(Cl)C1**

bond	radicals formed	enthalpy of homolysis (kJ/mol)
C-H	CC(=O)NN1C[CH]C(Cl)C1 + [H] (hydrogen atom)	415
C-H	[CH2]C(=O)NN1CCC(Cl)C1 + [H] (hydrogen atom)	413
C-H	CC(=O)NN1CC[C](Cl)C1 + [H] (hydrogen atom)	403
C-H	CC(=O)NN1[CH]CC(Cl)C1 + [H] (hydrogen atom)	390
C-H	CC(=O)NN1[CH]C(Cl)CC1 + [H] (hydrogen atom)	379
C-C	[CH3] (methyl radical) + O=[C]NN1CCC(Cl)C1	370
C-Cl	CC(=O)NN1C[CH]CC1 + [Cl] (chlorine atom)	347
N-H	CC(=O)[N]N1CCC(Cl)C1 + [H] (hydrogen atom)	343
C-N	C[C]=O (acetyl radical) + [NH]N1CCC(Cl)C1	319
N-N	CC([NH])=O + ClC1CC[N]C1	287